Enthalpies of isomers, calculated (isolated molecules, 298.15 K, machine-learned potential, ±0.9 kJ/mol)

**C6H6BrNO**

isomer: relative enthalpy (kJ/mol)
C#CC[C@@H]1C(=O)N[C@H]1Br: 0.0
C#CC[C@@H]1C(=O)N[C@@H]1Br: 3.1

**C4H10N2O**

CN(C)/C=[N+](/C)[O-]: 0.0
CN(C)/C=[N+](\C)[O-]: 19.8

**C14H27NO2S**

CC(C)C[C@@](C)(CS(N)(=O)=O)[C@@H]1[C@@H]2CCCC[C@@H]21: 39.9
CC(C)C[C@@](C)(CS(N)(=O)=O)[C@H]1[C@@H]2CCCC[C@@H]21: 0.0

**C11H10BrNO3**

C=C(CO/C=C\Br)c1ccc([N+](=O)[O-])cc1: 0.0
C=C(CO/C=C/Br)c1ccc([N+](=O)[O-])cc1: 3.1